## Geometry, computed (gas phase, Å, at the energy minimum)

20
C6H12S2
H 0.024 1.729 -0.847
H 2.146 -0.091 1.658
H 0.734 -1.876 0.686
H 2.205 0.734 0.110
C 0.296 0.861 1.093
H 0.524 1.818 1.561
H -3.081 -0.655 -0.183
H 2.198 -1.702 -0.263
H 1.011 -0.299 -1.913
C -0.548 1.104 -0.153
H 0.210 -1.857 -1.757
C 0.437 -0.931 -1.229
H -0.295 0.281 1.806
S -2.014 2.116 0.190
H -2.489 1.344 1.176
C -0.865 -0.195 -0.904
H -1.391 0.046 -1.826
C 1.273 -1.198 0.018
C 1.577 0.105 0.748
S -1.948 -1.334 0.028

Structure: S[C@H]1CCCC[C@H]1S

35
C15H20
C -1.789 -1.095 -2.228
H 4.518 -1.073 2.175
H -2.413 -1.970 -2.418
H -0.052 -2.257 -1.657
C -0.626 0.940 -0.412
C 1.413 -0.523 -0.105
C -1.524 1.870 1.832
C -0.299 1.064 2.168
H 0.598 0.109 -1.940
H 2.563 1.060 -0.981
H 0.561 -2.171 0.980
H -0.330 0.429 3.041
H -1.761 -0.192 1.114
C -0.668 -1.450 -1.256
H -1.319 1.629 -2.326
C 2.551 0.277 -0.233
C -1.143 0.687 0.985
C 3.656 -0.920 1.541
C 2.535 -1.730 1.673
H -3.150 -0.262 -0.786
H -1.376 2.851 1.403
H 4.532 0.716 0.459
C -2.632 0.057 -1.695
H -1.350 -0.804 -3.188
H -3.404 0.328 -2.416
C 1.425 -1.533 0.857
H 0.035 1.812 -0.348
H 0.667 1.502 1.962
C 0.212 -0.233 -0.972
C -1.758 1.270 -1.390
H 2.521 -2.517 2.414
H -1.110 -1.824 -0.329
C 3.663 0.085 0.579
H -2.361 2.084 -0.983
H -2.384 1.783 2.479

Structure: c1ccc([C@H]2CCCC[C@H]2C2CC2)cc1

35
C15H20
H 2.027 -0.815 3.479
H 2.065 -2.260 1.408
C -0.966 -2.766 -1.781
H -0.279 3.479 -0.651
H 0.183 -4.105 -3.010
H -2.077 1.023 -0.831
C 0.017 0.560 0.982
H -2.033 3.488 -0.729
H -1.079 1.652 -2.128
H 2.167 0.214 1.211
H -1.220 3.750 1.624
H -0.889 0.005 1.261
C 1.179 -1.026 -1.999
H 2.094 -2.543 -3.208
C -1.221 2.770 1.144
H 2.020 -0.349 -2.083
H 0.959 1.229 -0.811
H 0.889 2.469 1.420
H -1.879 -1.253 -0.578
C 0.034 0.698 -0.552
C 1.166 -1.703 1.624
H -0.087 1.816 2.723
C -1.175 2.916 -0.371
C -1.005 -1.527 -1.155
H 0.211 -0.754 3.391
C 0.151 -3.141 -2.522
C 1.146 -0.839 2.856
H -1.806 -3.441 -1.691
C -0.045 1.939 1.639
C 1.223 -2.264 -2.632
H -2.157 2.278 1.429
C -1.142 1.550 -1.043
C 1.209 -0.210 1.492
H 0.249 -2.198 1.340
C 0.070 -0.640 -1.249

Structure: c1ccc([C@H]2CCCC[C@@H]2C2CC2)cc1

38
C18H20
C 0.635 -0.276 -1.979
C 0.297 2.095 -1.903
C 1.667 -0.097 -2.894
H 3.790 -2.396 1.621
H -0.165 1.760 1.108
C 0.611 -0.172 1.228
C 1.896 0.368 1.110
H 2.200 -0.959 -3.273
C 0.507 -1.538 1.500
H -2.269 1.578 1.994
C 1.643 -2.331 1.642
H 0.388 -1.275 -1.650
H -1.433 -1.480 -0.453
C 2.910 -1.777 1.513
C -0.570 0.750 1.010
C 1.330 2.279 -2.815
H -0.239 2.954 -1.518
C -0.065 0.819 -1.470
H 2.822 1.317 -4.026
H -2.383 -0.610 -1.643
H 2.002 1.424 0.892
C -1.710 0.638 2.038
H 4.010 0.031 1.148
H -2.253 -1.461 2.066
H -0.460 -2.003 1.604
H -3.548 -0.374 2.486
C -2.022 -0.573 -0.613
C -2.702 -0.502 1.808
H -3.836 -1.411 0.213
H -1.285 0.573 3.041
H 1.592 3.277 -3.139
C 2.020 1.180 -3.315
H 1.532 -3.386 1.852
H -3.799 0.343 0.162
C -1.148 0.665 -0.431
C -3.191 -0.545 0.365
C 3.032 -0.418 1.249
H -1.810 1.534 -0.529

Structure: c1ccc([C@@H]2CCCC[C@@H]2c2ccccc2)cc1

38
C16H22
H -0.357 -1.202 -1.602
C -1.453 1.901 2.083
C -0.346 -0.151 0.273
H 0.866 1.612 0.530
H 4.913 -1.634 -0.503
H 2.121 -4.739 0.439
C 0.367 -0.665 -0.983
H -1.964 2.179 3.006
H -0.336 0.329 3.024
C 0.562 0.740 1.120
C -1.672 0.555 -0.057
C -2.354 1.003 1.241
C 3.895 -1.989 -0.422
C -1.517 1.708 -1.024
C 1.518 -1.579 -0.663
C 1.278 -2.884 -0.227
H -1.027 2.049 -3.171
H -2.611 0.115 1.828
H 1.477 0.198 1.365
C -0.135 1.202 2.395
H -2.325 -0.178 -0.547
H 0.721 0.183 -1.572
H 4.460 -3.942 0.270
C 3.642 -3.284 0.012
H -3.289 1.513 1.003
C 2.328 -3.731 0.108
C -2.736 2.199 -1.752
H 0.258 -3.239 -0.154
H -0.601 -1.025 0.885
C 2.839 -1.146 -0.757
H -1.254 2.832 1.544
H -2.850 3.260 -1.915
H -1.860 0.468 -2.829
C -1.652 1.476 -2.502
H 3.042 -0.138 -1.097
H -3.660 1.665 -1.577
H 0.521 1.859 2.967
H -0.810 2.476 -0.738

Structure: c1ccc(C[C@H]2CCCC[C@H]2C2CC2)cc1

13
C5H6N2
H -0.148 -1.364 0.982
C -0.717 0.007 -0.617
H -0.094 2.094 3.402
C 0.180 -0.510 -1.732
N 1.517 -0.490 0.099
C 0.104 -0.365 0.617
H -1.702 -0.450 -0.610
N 1.539 -0.571 -1.134
C 0.034 0.582 1.719
H 0.218 0.118 -2.618
C -0.039 1.388 2.610
H -0.829 1.087 -0.673
H -0.063 -1.526 -2.046

Structure: C#C[C@H]1CCN=N1